Bonds broken and formed (computed, isolated molecules, 298.15 K, bond dissociation enthalpies in kJ/mol, ±2 kJ/mol):

COC(=O)CC(=O)SCCC(=O)O + [H][H] -> CCSC(=O)CC(=O)OC + O=CO
Broken: C-C in COC(=O)CC(=O)SCCC(=O)O 388.1, H-H in [H][H] 435.4
Formed: C-H in CCSC(=O)CC(=O)OC 422.8, C-H in O=CO 411.6
ΔH = 823.5 - 834.4 = -10.9 kJ/mol